Geometry (calculated, gas phase, Å, at the energy minimum):

22
C8H12O2
O 0.211 -2.592 -0.088
C 0.260 1.499 1.107
H -0.627 2.054 -3.401
C -0.184 2.398 -1.368
C -0.438 2.884 -2.722
H 0.417 3.442 -3.099
C -0.949 -0.697 0.683
H 1.222 0.989 1.156
H 0.314 2.339 1.801
H -1.842 -1.274 0.928
C -0.845 0.540 1.560
H -0.646 0.239 2.588
H -1.035 -0.427 -0.370
H -1.306 3.540 -2.740
H 1.139 -4.236 -0.792
C 0.036 2.006 -0.248
H -1.800 1.064 1.543
H 2.241 -3.027 -0.076
H 1.247 -4.041 0.980
O 1.075 -1.543 1.695
C 1.285 -3.533 0.020
C 0.226 -1.624 0.843
SMILES: CC#CCCCC(=O)OC